# Enthalpies of isomers (calculated, gas phase, 298.15 K)

## C12H12OS (±0.6 kcal/mol)

isomer                         relative enthalpy (kcal/mol)
OCc1cscc1Cc1ccccc1             0.0
CSc1ccc(Cc2ccccc2)o1           8.9
c1ccc(CSCc2ccco2)cc1           10.0
CSc1cc2ccc(C3CC3)cc2o1         21.5
c1csc(-c2ccc(C3CCC3)o2)c1      26.0
CC#CC(=S)Cc1ccc(OC)cc1         51.7
CC#Cc1cccc(/C=C/[S@@](C)=O)c1  56.1
C#CCC(=S)Cc1ccc(OC)cc1         56.4

## C6H9NOSi (±0.4 kcal/mol)

isomer                       relative enthalpy (kcal/mol)
N#CC/C=C/C(=O)C[SiH3]        0.0
N#CCCC(=O)/C=C\[SiH3]        0.9
N=C([SiH3])Cc1ccco1          9.9
C=C([SiH3])CO/C=C/C#N        24.0
[SiH3][C@@H]1N[C@H]1c1ccco1  24.7
C#CCC[C@@](O)([SiH3])C#N     35.3

## C15H21ClN4O3 (±0.3 kcal/mol)

isomer                                                       relative enthalpy (kcal/mol)
C#CN1CC[C@@H](C(=O)N[C@@H]2CCNC[C@H]2/C=N/OC(C)=O)[C@H]1Cl   0.0
C#CN1CC[C@@H](C(=O)N[C@@H]2CCNC[C@@H]2/C=N\OC(C)=O)[C@H]1Cl  2.5
C#CN1CC[C@@H](C(=O)N[C@@H]2CCNC[C@@H]2/C=N/OC(C)=O)[C@H]1Cl  3.4
C#CN1CC[C@@H](C(=O)N[C@@H]2CCNC[C@H]2/C=N/OC(C)=O)[C@@H]1Cl  4.1

## C9H11NO (±0.2 kcal/mol)

isomer                        relative enthalpy (kcal/mol)
C#C[C@@H]1CCC=C[C@H]1C(N)=O   0.0
C#C[C@@H]1CCC=C[C@@H]1C(N)=O  0.8

## C14H19N3O2S (±0.3 kcal/mol)

isomer                                          relative enthalpy (kcal/mol)
CC(C)[C@@]12CC[C@]1(Oc1cnncn1)[C@@H](C=O)CCS2   0.0
CC(C)[C@@]12CC[C@]1(Oc1cnncn1)[C@H](C=O)CCS2    2.2
CC(C)[C@@]12CC[C@@]1(Oc1cnncn1)[C@H](C=O)CCS2   13.6
CC(C)[C@@]12CC[C@@]1(Oc1cnncn1)[C@@H](C=O)CCS2  16.0

## C13H17NO2 (±0.3 kcal/mol)

isomer                           relative enthalpy (kcal/mol)
C=CO[C@@H](/C=C/N(C)C)Oc1ccccc1  0.0
C=CO[C@@H](/C=C\N(C)C)Oc1ccccc1  4.1

## C5H9BrO (±0.3 kcal/mol)

isomer              relative enthalpy (kcal/mol)
C[C@@H](Br)CCC=O    0.0
CCCC(=O)CBr         0.0
C=C(C)[C@@H](O)CBr  10.9

## C10H13NO2S (±0.2 kcal/mol)

isomer                                 relative enthalpy (kcal/mol)
COc1ccc([C@@H]2N[C@H]2[S@@](C)=O)cc1   0.0
COc1ccc([C@@H]2N[C@H]2[S@](C)=O)cc1    0.8
COc1ccc([C@@H]2N[C@@H]2[S@](C)=O)cc1   4.1
COc1ccc([C@@H]2N[C@@H]2[S@@](C)=O)cc1  4.3